# Tautomeric equilibria (calculated, isolated molecules, 298.15 K, ±0.7 kcal/mol)

tautomer A: tautomer B, ΔH (A to B) (kcal/mol), ΔG (A to B) (kcal/mol)
Cc1ccc(CC(=N)c2ccc(C#N)cc2)cc1: Cc1ccc(C=C(N)c2ccc(C#N)cc2)cc1, -0.1, 0.1
Cc1cc(OC(F)(F)F)c(S)o1: CC1=CC(OC(F)(F)F)C(=S)O1, 4.1, 4.7